Electron affinities of radicals, computed (gas phase, 298.15 K, ±0.02 eV)

radical: anion; electron affinity (eV)
COC(=O)C1C[C](C(N)=O)OC1=O: COC(=O)C1C[C-](C(N)=O)OC1=O; 1.806
COC(=O)[C]1CC(C(C)=O)C(=O)O1: COC(=O)[C-]1CC(C(C)=O)C(=O)O1; 1.910
COC(=O)[C]1CC(C=O)C(=O)O1: COC(=O)[C-]1CC(C=O)C(=O)O1; 1.936
COC(=O)[C]1CC(C(N)=O)C(=O)O1: COC(=O)[C-]1CC(C(N)=O)C(=O)O1; 1.957
COC(=O)C1C[C](C(C)=O)OC1=O: COC(=O)C1C[C-](C(C)=O)OC1=O; 2.018
COC(=O)C1C[C](C=O)OC1=O: COC(=O)C1C[C-](C=O)OC1=O; 2.077
COC(=O)[C]1CC(C(F)(F)F)C(=O)O1: COC(=O)[C-]1CC(C(F)(F)F)C(=O)O1; 2.094
[CH2]C(=O)C1CC(C(=O)OC)OC1=O: [CH2-]C(=O)C1CC(C(=O)OC)OC1=O; 2.472
[CH2]C(=O)C1CC(C(=O)OC)C(=O)O1: [CH2-]C(=O)C1CC(C(=O)OC)C(=O)O1; 2.549
COC(=O)[C]1CC(C(C)(C)C)OC1=O: COC(=O)[C-]1CC(C(C)(C)C)OC1=O; 2.670
COC(=O)C1C[C](C(N)=O)C(=O)O1: COC(=O)C1C[C-](C(N)=O)C(=O)O1; 2.850
COC(=O)C1C[C](C(F)(F)F)C(=O)O1: COC(=O)C1C[C-](C(F)(F)F)C(=O)O1; 2.897
COC(=O)C1C[C](C(C)=O)C(=O)O1: COC(=O)C1C[C-](C(C)=O)C(=O)O1; 2.963
COC(=O)[C]1CC(C(N)=O)OC1=O: COC(=O)[C-]1CC(C(N)=O)OC1=O; 3.007
COC(=O)[C]1CC(C(C)=O)OC1=O: COC(=O)[C-]1CC(C(C)=O)OC1=O; 3.008
COC(=O)C1C[C](C=O)C(=O)O1: COC(=O)C1C[C-](C=O)C(=O)O1; 3.081
COC(=O)[C]1CC(C=O)OC1=O: COC(=O)[C-]1CC(C=O)OC1=O; 3.085
COC(=O)C1CC(C([NH])=O)C(=O)O1: COC(=O)C1CC(C([NH-])=O)C(=O)O1; 3.380
COC(=O)C1CC(C([NH])=O)OC1=O: COC(=O)C1CC(C([NH-])=O)OC1=O; 3.597